**Conformers of CP(C)[C@]12COCC[C@]1(C#N)CCCO2 (calculated, gas phase, atoms numbered as in the SMILES, hydrogens last, machine-learned potential, ±0.4 kJ/mol)**

conformer	shape	relative energy (kJ/mol)
1	C1-P2-C4-C5 27°; P2 on C4 axial; O15 on C4 equatorial; C10 on C9 axial; C12 on C9 equatorial; P2 on C4 axial; C5 on C4 equatorial; C8 on C9 equatorial; C10 on C9 axial	0.0
2	C1-P2-C4-C5 22°	15.1
3	C1-P2-C4-C5 -86°; P2 on C4 axial; O15 on C4 equatorial; C10 on C9 axial; C12 on C9 equatorial; P2 on C4 axial; C5 on C4 equatorial; C8 on C9 equatorial; C10 on C9 axial	18.3
4	C1-P2-C4-C5 143°; P2 on C4 axial; O15 on C4 equatorial; C10 on C9 axial; C12 on C9 equatorial; P2 on C4 axial; C5 on C4 equatorial; C8 on C9 equatorial; C10 on C9 axial	22.1
5	C1-P2-C4-C5 35°	30.0